# Calculated bond dissociation enthalpy by substituent (isolated molecules, 298.15 K, machine-learned potential, ±0.02 eV)

substituent     molecule                             product                                       bond dissociation enthalpy (eV)
cyanomethyl     N#CC[SiH2]OCC1CO1                    N#CC[SiH2]O[CH]C1CO1 + [H]                    4.098
propynyl        CC#C[SiH2]OCC1CO1                    CC#C[SiH2]O[CH]C1CO1 + [H]                    4.089
4-aminophenyl   Nc1ccc([SiH2]OCC2CO2)cc1             Nc1ccc([SiH2]O[CH]C2CO2)cc1 + [H]             4.048
H               [SiH3]OCC1CO1                        [SiH3]O[CH]C1CO1 + [H]                        4.092
2-thienyl       c1csc([SiH2]OCC2CO2)c1               [CH](O[SiH2]c1cccs1)C1CO1 + [H]               4.140
2-hydroxyethyl  OCC[SiH2]OCC1CO1                     OCC[SiH2]O[CH]C1CO1 + [H]                     3.982
4-cyanophenyl   N#Cc1ccc([SiH2]OCC2CO2)cc1           N#Cc1ccc([SiH2]O[CH]C2CO2)cc1 + [H]           4.058
4-nitrophenyl   O=[N+]([O-])c1ccc([SiH2]OCC2CO2)cc1  O=[N+]([O-])c1ccc([SiH2]O[CH]C2CO2)cc1 + [H]  4.067

substituent      molecule                             product                                     bond dissociation enthalpy (eV)
2-hydroxyethyl   O=C(CCCO)CC(O)Cl                     O=[C]CC(O)Cl + [CH2]CCO                     3.822
4-nitrophenyl    O=C(Cc1ccc([N+](=O)[O-])cc1)CC(O)Cl  O=[C]CC(O)Cl + [CH2]c1ccc([N+](=O)[O-])cc1  3.160
methoxymethyl    COCCC(=O)CC(O)Cl                     [CH2]COC + O=[C]CC(O)Cl                     3.788
cyano            N#CCC(=O)CC(O)Cl                     [CH2]C#N + O=[C]CC(O)Cl                     3.305
H                CC(=O)CC(O)Cl                        [CH3] + O=[C]CC(O)Cl                        3.785
4-methoxyphenyl  COc1ccc(CC(=O)CC(O)Cl)cc1            [CH2]c1ccc(OC)cc1 + O=[C]CC(O)Cl            3.233